Bond dissociation enthalpies of CC(OO)c1cccs1, calculated (isolated molecules, 298.15 K, some bonds left out, ±0.02 eV)

| bond | radicals formed | bond dissociation enthalpy (eV) |
| --- | --- | --- |
| C-O | C[CH]c1cccs1 + [O]O | 2.464 |
| O-O | CC([O])c1cccs1 + [OH] (hydroxyl radical) | 2.033 |
| C-H | [CH2]C(OO)c1cccs1 + [H] (hydrogen atom) | 4.475 |
| O-H | CC(O[O])c1cccs1 + [H] (hydrogen atom) | 3.757 |
| C-H | CC(OO)c1[c]ccs1 + [H] (hydrogen atom) | 5.017 |
| C-H | CC(OO)c1c[c]cs1 + [H] (hydrogen atom) | 5.010 |
| C-H | CC(OO)c1cc[c]s1 + [H] (hydrogen atom) | 5.099 |